**Conformers of CC/N=C\CN(C)C (computed, isolated molecules, atoms numbered as in the SMILES, hydrogens last, from a machine-learned potential, ±0.004 eV)**

| conformer | shape | relative energy (eV) |
| --- | --- | --- |
| 1 | C1-C2-N3-C4 -174°; N3-C4-C5-N6 -169°; C4-C5-N6-C7 -167° | 0.000 |
| 2 | C1-C2-N3-C4 -101°; N3-C4-C5-N6 159°; C4-C5-N6-C7 168° | 0.001 |
| 3 | C1-C2-N3-C4 160°; N3-C4-C5-N6 -163°; C4-C5-N6-C7 70° | 0.010 |
| 4 | C1-C2-N3-C4 -138°; N3-C4-C5-N6 166°; C4-C5-N6-C7 -70° | 0.012 |
| 5 | C1-C2-N3-C4 -109°; N3-C4-C5-N6 65°; C4-C5-N6-C7 63° | 0.023 |